## Calculated conformers (gas phase, atoms numbered as in the SMILES, hydrogens last, ±0.1 kcal/mol)

### CC(=O)N(C/C=N\O)[C@@]1(Br)CCC[C@@H](CO)CCS1

conformer: shape, ΔE (kcal/mol)
1: C1-C2-N4-C5 26°; C2-N4-C5-C6 61°; N4-C5-C6-N7 -164°; C6-N7-O8-H26 179°; C2-N4-C9-Br10 -93°, 0.00
2: C1-C2-N4-C5 12°; C2-N4-C5-C6 84°; N4-C5-C6-N7 -161°; C6-N7-O8-H26 179°; C2-N4-C9-Br10 -63°, 1.25
3: C1-C2-N4-C5 28°; C2-N4-C5-C6 103°; N4-C5-C6-N7 -74°; C6-N7-O8-H26 175°; C2-N4-C9-Br10 -74°, 2.54
4: C1-C2-N4-C5 165°; C2-N4-C5-C6 88°; N4-C5-C6-N7 132°; C6-N7-O8-H26 179°; C2-N4-C9-Br10 73°, 2.55
5: C1-C2-N4-C5 173°; C2-N4-C5-C6 -83°; N4-C5-C6-N7 -138°; C6-N7-O8-H26 179°; C2-N4-C9-Br10 60°, 3.14

### COC(=O)CNCOC(C)=O

1: C1-O2-C3-O4 -3°; O2-C3-C5-N6 -50°; C3-C5-N6-C7 -75°; C5-N6-C7-O8 58°; N6-C7-O8-C9 -116°, 0.00
2: C1-O2-C3-O4 1°; O2-C3-C5-N6 -161°; C3-C5-N6-C7 -165°; C5-N6-C7-O8 62°; N6-C7-O8-C9 -176°, 0.01
3: C1-O2-C3-O4 5°; O2-C3-C5-N6 54°; C3-C5-N6-C7 70°; C5-N6-C7-O8 -60°; N6-C7-O8-C9 142°, 0.11
4: C1-O2-C3-O4 -1°; O2-C3-C5-N6 -36°; C3-C5-N6-C7 179°; C5-N6-C7-O8 -63°; N6-C7-O8-C9 179°, 1.44
5: C1-O2-C3-O4 1°; O2-C3-C5-N6 -175°; C3-C5-N6-C7 -74°; C5-N6-C7-O8 -62°; N6-C7-O8-C9 179°, 1.74

### O=C(/C=C(\O)OC(F)(F)F)Cc1ccccc1

1: O1-C2-C3-C4 0°; C3-C4-O5-H19 0°; C3-C4-O6-C7 178°; C4-O6-C7-F8 -179°; O1-C2-C11-C12 126°; hydrogen bond O5-H···O1 1.50 Å, 0.00
2: O1-C2-C3-C4 1°; C3-C4-O5-H19 0°; C3-C4-O6-C7 1°; C4-O6-C7-F8 -61°; O1-C2-C11-C12 128°; hydrogen bond O5-H···O1 1.56 Å, 0.09
3: O1-C2-C3-C4 1°; C3-C4-O5-H19 0°; C3-C4-O6-C7 -176°; C4-O6-C7-F8 60°; O1-C2-C11-C12 -85°; hydrogen bond O5-H···O1 1.47 Å, 0.09